**Bond dissociation enthalpies (calculated, gas phase, 298.15 K, some bonds left out, ±0.4 kcal/mol)**

CC(C)C=CC(O)[SiH3]:

bond: radicals formed | bond dissociation enthalpy (kcal/mol)
- C-H: CC(C)C=[C]C(O)[SiH3] + [H] | 108.8
- C-H: CC(C)[C]=CC(O)[SiH3] + [H] | 108.7
- C-H: [CH2]C(C)C=CC(O)[SiH3] + [H] | 101.9
- C-C: C[CH]C + [CH]=CC(O)[SiH3] | 100.1
- C-C: [CH]=CC(C)C + O[CH][SiH3] | 92.6
- Si-H: CC(C)C=CC(O)[SiH2] + [H] | 92.2
- C-H: C[C](C)C=CC(O)[SiH3] + [H] | 82.6
- C-H: CC(C)C=C[C](O)[SiH3] + [H] | 77.4
- C-O: CC(C)C=C[CH][SiH3] + [OH] | 75.2
- C-C: [CH3] + C[CH]C=CC(O)[SiH3] | 74.1
- C-Si: CC(C)C=C[CH]O + [SiH3] | 64.3

CC(C)C=CC(O)c1ccc(C(F)(F)F)cc1:

- C-F: CC(C)C=CC(O)c1ccc([C](F)F)cc1 + [F] | 119.6
- C-H: CC(C)C=CC(O)c1c[c]c(C(F)(F)F)cc1 + [H] | 114.1
- C-H: CC(C)C=CC(O)c1[c]cc(C(F)(F)F)cc1 + [H] | 113.3
- C-C: CC(C)C=CC(O)c1cc[c]cc1 + F[C](F)F | 111.2
- C-H: CC(C)C=[C]C(O)c1ccc(C(F)(F)F)cc1 + [H] | 110.6
- C-H: CC(C)[C]=CC(O)c1ccc(C(F)(F)F)cc1 + [H] | 108.5
- O-H: CC(C)C=CC([O])c1ccc(C(F)(F)F)cc1 + [H] | 107.1
- C-H: [CH2]C(C)C=CC(O)c1ccc(C(F)(F)F)cc1 + [H] | 102.1
- C-C: C[CH]C + [CH]=CC(O)c1ccc(C(F)(F)F)cc1 | 100.2
- C-C: CC(C)C=C[CH]O + FC(F)(F)c1cc[c]cc1 | 86.3
- C-C: [CH]=CC(C)C + O[CH]c1ccc(C(F)(F)F)cc1 | 85.7
- C-H: C[C](C)C=CC(O)c1ccc(C(F)(F)F)cc1 + [H] | 83.0
- C-C: [CH3] + C[CH]C=CC(O)c1ccc(C(F)(F)F)cc1 | 74.7
- C-O: CC(C)C=C[CH]c1ccc(C(F)(F)F)cc1 + [OH] | 73.8
- C-H: CC(C)C=C[C](O)c1ccc(C(F)(F)F)cc1 + [H] | 73.7

CC(O)C=CC#N:

- C-C: [CH]=CC(C)O + [C]#N | 132.3
- C-H: CC(O)[C]=CC#N + [H] | 111.3
- O-H: CC([O])C=CC#N + [H] | 106.9
- C-H: CC(O)C=[C]C#N + [H] | 106.7
- C-H: [CH2]C(O)C=CC#N + [H] | 102.5
- C-C: C[CH]O + [CH]=CC#N | 100.5
- C-O: C[CH]C=CC#N + [OH] | 77.0
- C-H: C[C](O)C=CC#N + [H] | 74.8
- C-C: [CH3] + N#CC=C[CH]O | 68.6

CC(O)C=CC=O:

- C-H: CC(O)C=[C]C=O + [H] | 109.8
- C-H: CC(O)[C]=CC=O + [H] | 108.5
- O-H: CC([O])C=CC=O + [H] | 107.0
- C-H: [CH2]C(O)C=CC=O + [H] | 102.7
- C-C: C[CH]O + [CH]=CC=O | 98.7
- C-C: [CH]=CC(C)O + [CH]=O | 97.2
- C-H: CC(O)C=C[C]=O + [H] | 90.4
- C-O: C[CH]C=CC=O + [OH] | 76.9
- C-H: C[C](O)C=CC=O + [H] | 65.6
- C-C: [CH3] + O=CC=C[CH]O | 59.7

CC=CC(O)Cc1ccccc1:

- C-H: CC=CC(O)Cc1cc[c]cc1 + [H] | 112.8
- C-H: CC=CC(O)Cc1c[c]ccc1 + [H] | 112.5
- C-H: CC=CC(O)Cc1[c]cccc1 + [H] | 112.4
- C-H: CC=[C]C(O)Cc1ccccc1 + [H] | 109.5
- C-H: C[C]=CC(O)Cc1ccccc1 + [H] | 108.0
- O-H: CC=CC([O])Cc1ccccc1 + [H] | 106.5
- C-C: [CH2]C(O)C=CC + [c]1ccccc1 | 104.3
- C-C: [CH3] + [CH]=CC(O)Cc1ccccc1 | 101.9
- C-C: [CH]=CC + O[CH]Cc1ccccc1 | 97.8
- C-H: CC=CC(O)[CH]c1ccccc1 + [H] | 91.4
- C-H: [CH2]C=CC(O)Cc1ccccc1 + [H] | 87.5
- C-O: CC=C[CH]Cc1ccccc1 + [OH] | 82.4
- C-H: CC=C[C](O)Cc1ccccc1 + [H] | 80.4
- C-C: CC=C[CH]O + [CH2]c1ccccc1 | 60.6

CC=CC(O)Cl:

- C-H: CC=[C]C(O)Cl + [H] | 111.6
- C-H: C[C]=CC(O)Cl + [H] | 108.2
- O-H: CC=CC([O])Cl + [H] | 106.8
- C-C: [CH3] + [CH]=CC(O)Cl | 102.5
- C-C: [CH]=CC + O[CH]Cl | 98.3
- C-H: [CH2]C=CC(O)Cl + [H] | 87.3
- C-H: CC=C[C](O)Cl + [H] | 83.7
- C-O: CC=C[CH]Cl + [OH] | 81.8
- C-Cl: CC=C[CH]O + [Cl] | 68.6